Conformers of CC(C)(C)CCO[C@H]1C[C@H](B(O)O)[C@H](CN)[C@H]1S(N)(=O)=O (computed, gas phase, atoms numbered as in the SMILES, hydrogens last, ±0.4 kJ/mol)

{"conformer": "1", "shape": "C1-C2-C5-C6 175°; C2-C5-C6-O7 176°; C5-C6-O7-C8 175°; C6-O7-C8-C9 84°; C9-C10-B11-O12 -4°; hydrogen bond O13-H···N16 1.85 Å; hydrogen bond N19-H···O7 2.09 Å", "relative_energy_kj_per_mol": 0.00}
{"conformer": "2", "shape": "C1-C2-C5-C6 47°; C2-C5-C6-O7 61°; C5-C6-O7-C8 168°; C6-O7-C8-C9 149°; C9-C10-B11-O12 2°; hydrogen bond O13-H···N16 1.87 Å; hydrogen bond N19-H···O7 2.12 Å", "relative_energy_kj_per_mol": 12.35}
{"conformer": "3", "shape": "C1-C2-C5-C6 -175°; C2-C5-C6-O7 -173°; C5-C6-O7-C8 87°; C6-O7-C8-C9 91°; C9-C10-B11-O12 -35°; hydrogen bond N19-H···O7 2.05 Å", "relative_energy_kj_per_mol": 22.96}
{"conformer": "4", "shape": "C1-C2-C5-C6 -58°; C2-C5-C6-O7 -178°; C5-C6-O7-C8 178°; C6-O7-C8-C9 69°; C9-C10-B11-O12 150°; hydrogen bond N19-H···O7 2.19 Å", "relative_energy_kj_per_mol": 37.57}
{"conformer": "5", "shape": "C1-C2-C5-C6 61°; C2-C5-C6-O7 -179°; C5-C6-O7-C8 -84°; C6-O7-C8-C9 154°; C9-C10-B11-O12 -31°; hydrogen bond N19-H···O7 2.09 Å", "relative_energy_kj_per_mol": 42.20}